**Bond dissociation enthalpy by substituent, calculated (isolated molecules, 298.15 K, ±2 kJ/mol)**

| substituent | molecule | product | bond dissociation enthalpy (kJ/mol) |
| --- | --- | --- | --- |
| 4-methoxyphenyl | C#CCCSSCc1ccc(OC)cc1 | C#CCCSS[CH]c1ccc(OC)cc1 + [H] | 364.4 |
| chloromethyl | C#CCCSSCCCl | C#CCCSS[CH]CCl + [H] | 390.9 |
| carboxymethyl | C#CCCSSCCC(=O)O | C#CCCSS[CH]CC(=O)O + [H] | 392.2 |
| difluoromethyl | C#CCCSSCC(F)F | C#CCCSS[CH]C(F)F + [H] | 397.5 |
| propargyl | C#CCCSSCCC#C | C#CC[CH]SSCCC#C + [H] | 398.0 |
| trifluoromethoxy | C#CCCSSCOC(F)(F)F | C#CCCSS[CH]OC(F)(F)F + [H] | 398.5 |
| H | C#CCCSSC | C#CCCSS[CH2] + [H] | 399.5 |

| substituent | molecule | product | bond dissociation enthalpy (kJ/mol) |
| --- | --- | --- | --- |
| dimethylamino | CN(C)c1ccc(Br)[nH]1 | CN(C)c1[c]cc(Br)[nH]1 + [H] | 499.7 |
| vinyl | C=Cc1ccc(Br)[nH]1 | C=Cc1[c]cc(Br)[nH]1 + [H] | 499.9 |
| mercapto | Sc1ccc(Br)[nH]1 | Sc1[c]cc(Br)[nH]1 + [H] | 501.6 |
| methoxy | COc1ccc(Br)[nH]1 | COc1[c]cc(Br)[nH]1 + [H] | 502.7 |
| trifluoromethyl | FC(F)(F)c1ccc(Br)[nH]1 | FC(F)(F)c1[c]cc(Br)[nH]1 + [H] | 503.6 |
| bromo | Brc1ccc(Br)[nH]1 | Brc1[c]cc(Br)[nH]1 + [H] | 504.4 |
| cyano | N#Cc1ccc(Br)[nH]1 | N#Cc1[c]cc(Br)[nH]1 + [H] | 504.5 |
| fluoro | Fc1ccc(Br)[nH]1 | Fc1[c]cc(Br)[nH]1 + [H] | 507.4 |